**Geometry of C[Si](C)(C)C[C@@H](Br)C1CCC1, C9H19BrSi (calculated, gas phase, Å, at the energy minimum)**

Rotational constants (GHz): 0.915, 0.439, 0.333

30
C[Si](C)(C)C[C@@H](Br)C1CCC1 C9H19BrSi
H -2.0236 -0.5969 1.9706
H 3.2968 3.3238 -0.5823
C -0.8012 -3.3117 0.5897
H -1.6591 -3.9793 0.6890
C -2.4957 -0.7879 1.0060
H -2.5628 -1.0908 -2.2260
C 1.3534 2.3821 -0.9215
H -1.5166 -2.4844 -2.4926
Br 1.2504 -0.6372 2.1293
H 0.9876 -1.1635 -0.8804
H -0.1524 0.0705 -1.3765
C 1.7191 1.3042 0.1308
H -3.3907 -1.3856 1.1866
C 2.2895 3.3535 -0.1705
C -2.1935 -2.0141 -1.7773
C 0.1426 -0.5631 -0.5301
H -0.2175 0.9576 0.9653
H 1.9736 4.3892 -0.0744
H -0.0676 -3.8081 -0.0472
H -0.3552 -3.1781 1.5739
H 2.5780 0.7200 -0.2051
C 2.1671 2.4418 1.0705
H 3.0489 2.2767 1.6834
H -3.0449 -2.6824 -1.6402
H 1.3407 2.7528 1.7115
H 0.3092 2.6818 -0.8158
H -2.8168 0.1682 0.5884
H 1.5597 2.1655 -1.9670
C 0.6134 0.3785 0.5623
Si -1.3324 -1.6834 -0.1502